## Calculated isomers of C13H19NO (isolated molecules, 298.15 K, ±0.2 kcal/mol)

{"isomer": "CN(C)[C@H]1CO[C@@H](Cc2ccccc2)C1", "relative_enthalpy_kcal_per_mol": 0.8}
{"isomer": "CN(C)[C@H]1CO[C@H](Cc2ccccc2)C1", "relative_enthalpy_kcal_per_mol": 0.0}